## Conformers, calculated (isolated molecules, atoms numbered as in the SMILES, hydrogens last, from a machine-learned potential, ±0.1 kcal/mol)

### C[C@@H](F)[C@@H]1CN(/C(=N\O)N(C)C)[C@H](Cl)N1

conformer,shape,energy above the lowest (kcal/mol)
1,C1-C2-C4-C5 173°; C5-N6-C7-N8 141°; C7-N8-O9-H23 -177°; N6-C7-N10-C11 -61°,0.00
2,C1-C2-C4-C5 -60°; C5-N6-C7-N8 152°; C7-N8-O9-H23 -176°; N6-C7-N10-C11 162°,2.15
3,C1-C2-C4-C5 -59°; C5-N6-C7-N8 -22°; C7-N8-O9-H23 -175°; N6-C7-N10-C11 -57°,2.70
4,C1-C2-C4-C5 180°; C5-N6-C7-N8 -16°; C7-N8-O9-H23 -177°; N6-C7-N10-C11 166°,3.43

### C[C@@H](F)OC(=O)[C@@]1(C#Cc2cccc(CCO)c2)CNCN[C@@H]1O

conformer,shape,energy above the lowest (kcal/mol)
1,C1-C2-O4-C5 85°; C2-O4-C5-O6 -4°; O4-C5-C7-C8 -7°; C13-C14-C15-C16 -91°; C14-C15-C16-O17 -180°; C5 on C7 equatorial; C8 on C7 axial; O24 on C23 equatorial,0.00
2,C1-C2-O4-C5 88°; C2-O4-C5-O6 0°; O4-C5-C7-C8 174°; C13-C14-C15-C16 -82°; C14-C15-C16-O17 67°; C5 on C7 equatorial; C8 on C7 axial; O24 on C23 equatorial,0.17
3,C1-C2-O4-C5 159°; C2-O4-C5-O6 -2°; O4-C5-C7-C8 -67°; C13-C14-C15-C16 95°; C14-C15-C16-O17 -179°; C5 on C7 axial; C8 on C7 equatorial; O24 on C23 axial,0.50
4,C1-C2-O4-C5 90°; C2-O4-C5-O6 -5°; O4-C5-C7-C8 -69°; C13-C14-C15-C16 94°; C14-C15-C16-O17 177°; C5 on C7 equatorial; C8 on C7 axial; O24 on C23 equatorial; hydrogen bond O24-H···O6 2.11 Å,0.88
5,C1-C2-O4-C5 87°; C2-O4-C5-O6 0°; O4-C5-C7-C8 172°; C13-C14-C15-C16 -5°; C14-C15-C16-O17 179°; C5 on C7 equatorial; C8 on C7 axial; O24 on C23 equatorial,2.06

### C[C@@H](F)OC(=O)[C@]1(C#Cc2cccc(CCO)c2)CNCN[C@@H]1O

conformer,shape,energy above the lowest (kcal/mol)
1,C1-C2-O4-C5 159°; C2-O4-C5-O6 1°; O4-C5-C7-C8 60°; C13-C14-C15-C16 156°; C14-C15-C16-O17 72°; C5 on C7 equatorial; C8 on C7 axial; O24 on C23 axial; hydrogen bond O24-H···O6 2.04 Å,0.00
2,C1-C2-O4-C5 157°; C2-O4-C5-O6 -2°; O4-C5-C7-C8 93°; C13-C14-C15-C16 87°; C14-C15-C16-O17 -179°; C5 on C7 axial; C8 on C7 equatorial; O24 on C23 equatorial; hydrogen bond O24-H···O6 1.96 Å,0.20
3,C1-C2-O4-C5 89°; C2-O4-C5-O6 -3°; O4-C5-C7-C8 104°; C13-C14-C15-C16 85°; C14-C15-C16-O17 -68°; C5 on C7 axial; C8 on C7 equatorial; O24 on C23 equatorial; hydrogen bond O24-H···O6 1.94 Å,0.91
4,C1-C2-O4-C5 88°; C2-O4-C5-O6 1°; O4-C5-C7-C8 -58°; C13-C14-C15-C16 92°; C14-C15-C16-O17 -178°; C5 on C7 equatorial; C8 on C7 axial; O24 on C23 axial,3.09
5,C1-C2-O4-C5 91°; C2-O4-C5-O6 -2°; O4-C5-C7-C8 52°; C13-C14-C15-C16 83°; C14-C15-C16-O17 62°; C5 on C7 axial; C8 on C7 equatorial; O24 on C23 equatorial; hydrogen bond N22-H···O6 2.20 Å,4.68